**Conformers of CC(C)[C@@]1([Si@@](C)(CO)CS(C)(=O)=O)CN[C@]2(CO)NCC[C@H]2C1, calculated (isolated molecules, atoms numbered as in the SMILES, hydrogens last, ±0.4 kJ/mol)**

conformer: shape | relative energy (kJ/mol)
- 1: C1-C2-C4-Si5 -172°; C2-C4-Si5-C6 -96°; C4-Si5-C7-O8 60°; Si5-C7-O8-H36 84°; C4-Si5-C9-S10 -154°; C2 on C4 equatorial; Si5 on C4 axial; C17 on C16 axial; N19 on C16 equatorial; C21 on C22 equatorial; hydrogen bond O8-H···O12 1.96 Å; hydrogen bond O18-H···N19 2.22 Å | 0.0
- 2: C1-C2-C4-Si5 59°; C2-C4-Si5-C6 33°; C4-Si5-C7-O8 -164°; Si5-C7-O8-H36 -52°; C4-Si5-C9-S10 153°; C2 on C4 equatorial; Si5 on C4 axial; C17 on C16 axial; N19 on C16 equatorial; C21 on C22 equatorial; hydrogen bond O8-H···O13 1.93 Å; hydrogen bond O18-H···N19 2.20 Å | 10.0
- 3: C1-C2-C4-Si5 57°; C2-C4-Si5-C6 39°; C4-Si5-C7-O8 -174°; Si5-C7-O8-H36 -81°; C4-Si5-C9-S10 -101°; C2 on C4 equatorial; Si5 on C4 axial; C17 on C16 axial; N19 on C16 equatorial; C21 on C22 equatorial; hydrogen bond O8-H···O13 1.93 Å; hydrogen bond O18-H···N19 2.10 Å | 18.4
- 4: C1-C2-C4-Si5 64°; C2-C4-Si5-C6 30°; C4-Si5-C7-O8 81°; Si5-C7-O8-H36 79°; C4-Si5-C9-S10 -177°; C2 on C4 equatorial; Si5 on C4 axial; C17 on C16 axial; N19 on C16 equatorial; C21 on C22 equatorial; hydrogen bond O8-H···O12 2.00 Å | 34.9
- 5: C1-C2-C4-Si5 52°; C2-C4-Si5-C6 150°; C4-Si5-C7-O8 -73°; Si5-C7-O8-H36 -175°; C4-Si5-C9-S10 -154°; C2 on C4 equatorial; Si5 on C4 axial; C17 on C16 axial; N19 on C16 equatorial; C21 on C22 equatorial; hydrogen bond O18-H···N19 2.20 Å | 37.7